# Electron affinities of radicals (computed, gas phase, 298.15 K, ±2 kJ/mol)

| radical | anion | electron affinity (kJ/mol) |
| --- | --- | --- |
| COC(=O)[C]1CCCC(C(=O)O)C1 | COC(=O)[C-]1CCCC(C(=O)O)C1 | 163 |
| COC(=O)C1CCC[C](C(=O)O)C1 | COC(=O)C1CCC[C-](C(=O)O)C1 | 173 |
| CN(C)CNC(=O)OC[S] | CN(C)CNC(=O)OC[S-] | 232 |
| NCCC([CH]C=O)C(F)(F)F | NCCC([CH-]C=O)C(F)(F)F | 250 |
| CCc1ccc2ccc([O])cc2n1 | CCc1ccc2ccc([O-])cc2n1 | 251 |
| [NH]C(=O)c1ccc(C2CC2)cn1 | [NH-]C(=O)c1ccc(C2CC2)cn1 | 278 |
| CN(C)C[N]C(=O)OCS | CN(C)C[N-]C(=O)OCS | 294 |
| O=C([N]c1cccc2cnc3nc[nH]c3c12)NCc1cn[nH]c1 | O=C([N-]c1cccc2cnc3nc[nH]c3c12)NCc1cn[nH]c1 | 295 |
| O=C([N]Cc1cn[nH]c1)Nc1cccc2cnc3nc[nH]c3c12 | O=C([N-]Cc1cn[nH]c1)Nc1cccc2cnc3nc[nH]c3c12 | 338 |
| COC(=O)C1CCCC(C([O])=O)C1 | COC(=O)C1CCCC(C(=O)[O-])C1 | 344 |
| O=C(NCc1cn[nH]c1)Nc1cccc2cnc3c(c12)[N]C=N3 | O=C(NCc1cn[nH]c1)Nc1cccc2cnc3nc[n-]c3c12 | 348 |
| O=C(NCC1=C[N]N=C1)Nc1cccc2cnc3nc[nH]c3c12 | O=C(NCc1cn[n-]c1)Nc1cccc2cnc3nc[nH]c3c12 | 390 |